**Isomers (calculated, gas phase, 298.15 K)**

**C11H21NO (±0.6 kcal/mol)**

| isomer | ΔH relative to the lowest isomer listed (kcal/mol) |
| --- | --- |
| CC(C)[C@H]1CC(=O)N(C(C)(C)C)C1 | 0.6 |
| CC[C@H]1CCC[C@@](C=O)(CNC)C1 | 24.6 |
| OCC[C@H]1CCN[C@H]2CCCC[C@H]12 | 16.4 |
| CN[C@H]1CC[C@@H]2CCCC[C@H]2OC1 | 28.2 |
| CC(C)N1C[C@H](C(C)(C)C)CC1=O | 0.0 |
| CCO[C@]12NCC[C@H]1CCC[C@H]2C | 19.7 |
| CC[C@H]1CC[C@@H]2CCOC[C@H]2CN1 | 29.2 |
| CC(C)[C@H]1CCN[C@H]2OCC[C@H]2C1 | 26.2 |
| CN(C)[C@@H]1C[C@@H]2CCOCC[C@@H]2C1 | 38.9 |
| C1CCC(NC[C@H]2CCOC2)CC1 | 30.3 |
| CC(C)(C)N1COCC[C@H]2CC[C@@H]21 | 49.4 |
| CN(C)[C@]12CCCC[C@@H]1OCCC2 | 34.3 |

**C7H6Br2O (±0.5 kcal/mol)**

| isomer | ΔH relative to the lowest isomer listed (kcal/mol) |
| --- | --- |
| OCc1ccc(Br)c(Br)c1 | 2.1 |
| BrCOc1cccc(Br)c1 | 4.9 |
| OCc1cc(Br)ccc1Br | 0.0 |

**C16H19N (±0.3 kcal/mol)**

| isomer | ΔH relative to the lowest isomer listed (kcal/mol) |
| --- | --- |
| Nc1ccc(/C=C/C=C\C=C/C2CCC2)cc1 | 2.8 |
| Nc1ccc(/C=C/C=C/C=C\C2CCC2)cc1 | 1.2 |
| Nc1ccc(/C=C/C=C/C=C/C2CCC2)cc1 | 0.0 |
| Nc1ccc(/C=C/C=C\C=C\C2CCC2)cc1 | 1.8 |

**C9H6N8 (±0.3 kcal/mol)**

| isomer | ΔH relative to the lowest isomer listed (kcal/mol) |
| --- | --- |
| C(=N/c1nn[nH]n1)/c1nccc2nccnc12 | 2.0 |
| C(=N\c1nn[nH]n1)/c1nccc2nccnc12 | 0.0 |

**C9H16O4S (±0.2 kcal/mol)**

| isomer | ΔH relative to the lowest isomer listed (kcal/mol) |
| --- | --- |
| CCOC(=O)[C@H]1[C@@H](C)C[C@H]1S(C)(=O)=O | 4.4 |
| CCOC(=O)[C@@H]1[C@@H](C)C[C@H]1S(C)(=O)=O | 0.0 |
| CCOC(=O)[C@H]1[C@@H](C)C[C@@H]1S(C)(=O)=O | 0.9 |
| CCOC(=O)[C@H]1[C@H](C)C[C@H]1S(C)(=O)=O | 1.6 |

**C9H20NOPS (±0.2 kcal/mol)**

| isomer | ΔH relative to the lowest isomer listed (kcal/mol) |
| --- | --- |
| CP(C)[C@H]1CCC[C@@H]([C@@H](S)CO)N1 | 0.0 |
| CP(C)[C@H]1CCC[C@@H]([C@H](S)CO)N1 | 2.1 |

**C7H8N6O3 (±0.3 kcal/mol)**

| isomer | ΔH relative to the lowest isomer listed (kcal/mol) |
| --- | --- |
| Cc1nncnc1C(=O)N/C=N\OC(N)=O | 0.0 |
| Cc1nncnc1C(=O)N/C=N/OC(N)=O | 3.8 |

**C14H26ClNO (±0.7 kcal/mol)**

| isomer | ΔH relative to the lowest isomer listed (kcal/mol) |
| --- | --- |
| CCO[C@]12CCC[C@H]1CCC[C@@H](N(C)C)[C@H]2Cl | 11.7 |
| CN[C@]1(C(C)C)CC[C@H](Cl)[C@@H]2OCCCC[C@@H]21 | 3.5 |
| CCO[C@H]1CC[C@H](C)[C@H]1[C@H](C)N1CCC[C@H]1Cl | 0.0 |